Deprotonation enthalpy by substituent, calculated (gas phase, 298.15 K, ±2 kJ/mol):

substituent	molecule	product	deprotonation enthalpy (kJ/mol)
nitro	O=C(C[N+](=O)[O-])NC[N+](=O)[O-]	O=C(C[N+](=O)[O-])N[CH-][N+](=O)[O-]	1413.9
formyl	O=CCNC(=O)C[N+](=O)[O-]	O=C[CH-]NC(=O)C[N+](=O)[O-]	1425.9
methylsulfonyl	CS(=O)(=O)CNC(=O)C[N+](=O)[O-]	CS(=O)(=O)[CH-]NC(=O)C[N+](=O)[O-]	1447.2
carboxy	O=C(O)CNC(=O)C[N+](=O)[O-]	O=C(O)[CH-]NC(=O)C[N+](=O)[O-]	1451.4
cyano	N#CCNC(=O)C[N+](=O)[O-]	N#C[CH-]NC(=O)C[N+](=O)[O-]	1455.7